Calculated electron affinities of radicals (isolated molecules, 298.15 K, from a machine-learned potential, ±0.6 kcal/mol):

{"radical": "C#Cc1cccc(C(=O)[CH]O)c1", "anion": "C#Cc1cccc(C(=O)[CH-]O)c1", "electron_affinity_kcal_per_mol": 43.8}
{"radical": "C#Cc1cccc(C(=O)COC([CH2])=O)c1", "anion": "C#Cc1cccc(C(=O)COC([CH2-])=O)c1", "electron_affinity_kcal_per_mol": 53.0}
{"radical": "C#Cc1cccc(C(=O)[CH]OC(C)=O)c1", "anion": "C#Cc1cccc(C(=O)[CH-]OC(C)=O)c1", "electron_affinity_kcal_per_mol": 54.7}
{"radical": "C#Cc1cccc(C(=O)C[O])c1", "anion": "C#Cc1cccc(C(=O)C[O-])c1", "electron_affinity_kcal_per_mol": 60.5}
{"radical": "[C]#Cc1cccc(C(=O)COC(C)=O)c1", "anion": "[C-]#Cc1cccc(C(=O)COC(C)=O)c1", "electron_affinity_kcal_per_mol": 81.4}
{"radical": "[C]#Cc1cccc(C(=O)CO)c1", "anion": "[C-]#Cc1cccc(C(=O)CO)c1", "electron_affinity_kcal_per_mol": 82.8}